Bonds broken and formed (calculated, gas phase, 298.15 K, bond dissociation enthalpies in kJ/mol, ±2 kJ/mol)

CC(C)c1cc(C#N)no1 + F (hydrogen fluoride) -> CC(C)F + N#Cc1ccon1; broken C-C in CC(C)c1cc(C#N)no1 469.2, F-H in F (hydrogen fluoride) 570.3; formed C-F in CC(C)F 482.4, C-H in N#Cc1ccon1 501.8; ΔH 1039.5 - 984.2 = 55.3 kJ/mol

FCc1nc[nH]n1 + BrBr (bromine) -> FCBr + Brc1nc[nH]n1; broken C-C in FCc1nc[nH]n1 462.0, Br-Br in BrBr (bromine) 192.5; formed C-Br in FCBr 291.9, C-Br in Brc1nc[nH]n1 354.9; ΔH 654.5 - 646.8 = 7.7 kJ/mol